Calculated vibrations (isolated molecules, harmonic)

OB(O)/N=C\C=C/OC(F)(F)F, C4H5BF3NO3:

Vibrational wavenumbers, cm⁻¹: 19, 33, 42, 72, 100, 114, 213, 226, 385, 407, 424, 447, 465, 518, 558, 575, 611, 626, 637, 709, 755, 778, 805, 903, 943, 983, 1018, 1037, 1064, 1165, 1219, 1254, 1279, 1324, 1353, 1408, 1430, 1474, 1700, 1730, 3101, 3200, 3225, 3862, 3884
Zero-point energy: 68.7 kcal/mol
Entropy at 298.15 K (vibrations below 60 cm^-1 counted as 60): 461.1 J/(mol K)
Rotational constants (GHz): 2.786, 0.301, 0.296

OB(O)/N=C\C=C\OC(F)(F)F, C4H5BF3NO3:

Vibrational wavenumbers, cm⁻¹: 20, 32, 58, 64, 112, 130, 186, 272, 321, 344, 422, 446, 472, 506, 525, 567, 602, 626, 643, 700, 724, 803, 836, 908, 946, 981, 1016, 1035, 1148, 1180, 1220, 1245, 1299, 1327, 1354, 1364, 1424, 1464, 1710, 1737, 3052, 3196, 3204, 3864, 3887
Zero-point energy: 68.6 kcal/mol
Entropy at 298.15 K (vibrations below 60 cm^-1 counted as 60): 463.0 J/(mol K)
Rotational constants (GHz): 2.534, 0.293, 0.288

O/C=C/C=N\Cl, C3H4ClNO:

Vibrational wavenumbers, cm⁻¹: 124, 143, 214, 299, 484, 510, 535, 596, 699, 849, 924, 991, 1142, 1174, 1242, 1328, 1349, 1406, 1640, 1697, 3126, 3199, 3205, 3812
Zero-point energy: 43.9 kcal/mol
Entropy at 298.15 K (vibrations below 60 cm^-1 counted as 60): 335.2 J/(mol K)
Rotational constants (GHz): 9.056, 1.208, 1.066

O/C=C/C=N/F, C3H4FNO:

Vibrational wavenumbers, cm⁻¹: 124, 153, 238, 392, 400, 436, 492, 640, 846, 921, 948, 993, 1140, 1193, 1237, 1330, 1345, 1413, 1638, 1713, 3153, 3186, 3209, 3818
Zero-point energy: 44.3 kcal/mol
Entropy at 298.15 K (vibrations below 60 cm^-1 counted as 60): 325.5 J/(mol K)
Rotational constants (GHz): 30.158, 1.265, 1.214

O/C=C/C=N\F, C3H4FNO:

Vibrational wavenumbers, cm⁻¹: 132, 165, 224, 332, 492, 518, 551, 715, 851, 874, 922, 990, 1143, 1181, 1242, 1304, 1346, 1404, 1663, 1710, 3173, 3205, 3213, 3812
Zero-point energy: 44.5 kcal/mol
Entropy at 298.15 K (vibrations below 60 cm^-1 counted as 60): 324.8 J/(mol K)
Rotational constants (GHz): 13.071, 1.602, 1.427

O/C=C\C=N/F, C3H4FNO:

Vibrational wavenumbers, cm⁻¹: 95, 251, 272, 356, 563, 641, 696, 765, 804, 885, 942, 956, 995, 1142, 1292, 1305, 1430, 1468, 1672, 1685, 3160, 3198, 3216, 3672
Zero-point energy: 45.0 kcal/mol
Entropy at 298.15 K (vibrations below 60 cm^-1 counted as 60): 318.4 J/(mol K)
Rotational constants (GHz): 5.879, 3.341, 2.215